## Bonds broken and formed, calculated (isolated molecules, 298.15 K, bond dissociation enthalpies in kJ/mol, machine-learned potential, ±3 kJ/mol)

O=[N+]([O-])C1CC(Cl)CCC1Cc1ccccc1 + O -> Oc1ccccc1 + CC1CCC(Cl)CC1[N+](=O)[O-]
Broken: C-C in O=[N+]([O-])C1CC(Cl)CCC1Cc1ccccc1 436.0, O-H in O 496.4
Formed: C-O in Oc1ccccc1 465.9, C-H in CC1CCC(Cl)CC1[N+](=O)[O-] 428.9
ΔH = 932.4 - 894.8 = 37.6 kJ/mol

O=[N+]([O-])C1CCC(C2CC2)CC1Cl + [H][H] -> O=[N+]([O-])C1CCC(C2CC2)CC1 + Cl
Broken: C-Cl in O=[N+]([O-])C1CCC(C2CC2)CC1Cl 352.9, H-H in [H][H] 435.4
Formed: C-H in O=[N+]([O-])C1CCC(C2CC2)CC1 416.7, Cl-H in Cl 431.1
ΔH = 788.3 - 847.8 = -59.5 kJ/mol